**Enthalpies of isomers, calculated (isolated molecules, 298.15 K)**

C14H20N4 (±0.012 eV)

isomer	relative enthalpy (eV)
C#C[C@H]([C@@H]1CC[C@H](C=C)CC[C@H]1N)n1ccnn1	0.000
C#C[C@H]([C@H]1CC[C@@H](C=C)CC[C@@H]1N)n1ccnn1	0.003
C#C[C@H]([C@@H]1CC[C@H](C=C)CC[C@@H]1N)n1ccnn1	0.071
C#C[C@H]([C@H]1CC[C@H](C=C)CC[C@@H]1N)n1ccnn1	0.084

C16H23NO3S2 (±0.04 eV)

isomer	relative enthalpy (eV)
CC(=O)[C@H]1CCCC[C@@H](Sc2ccnc(S(C)(=O)=O)c2)CC1	0.000
C#C[C@]12CS[C@H]3CC[C@H](C(=O)O)CCN[C@H]3[C@@H]1OCC[C@@H]2S	1.053
CCc1cc(S[C@]2(OCO)SCC[C@@H]2C)ccc1/C=N/OC	1.380

C4H7NOS (±0.007 eV)

isomer	relative enthalpy (eV)
O=CC/N=C/CS	0.000
O=CC/N=C\CS	0.105

C4H4FNO (±0.007 eV)

isomer	relative enthalpy (eV)
C#C/C(CF)=N\O	0.000
C#C/C(CF)=N/O	0.045

C4H8N2O2S2 (±0.02 eV)

isomer	relative enthalpy (eV)
CSNC(=S)NCC(=O)O	0.000
COC(=O)NC(=S)NSC	0.176

C17H32N2 (±0.013 eV)

isomer	relative enthalpy (eV)
C1CCC(NC[C@]23CCCNCC[C@H]2CCC3)CC1	0.000
C1CCC(NC[C@]23CCCNCC[C@@H]2CCC3)CC1	0.094

C4H8N2O (±0.014 eV)

isomer	relative enthalpy (eV)
CCC(=O)/N=C\N	0.000
C/N=C/NC(C)=O	0.167
CC(=O)CC(=N)N	0.187
CC/N=C/C(N)=O	0.221
CC(=O)/N=C/CN	0.721
C/C=N/C(=O)CN	0.733
C=NC(=O)CCN	0.953
CC(=O)C/C=N\N	1.452

C4H9NO2S (±0.008 eV)

isomer	relative enthalpy (eV)
C/N=C(/CO)[S@](C)=O	0.000
C/N=C(\CO)[S@](C)=O	0.000